**Computed bonds broken and formed (gas phase, 298.15 K, bond dissociation enthalpies in kcal/mol, from a machine-learned potential, ±0.5 kcal/mol)**

CC(=O)C1CC(Cl)CO1 + Br -> CC(=O)C1CC(Br)CO1 + Cl; broken C-Cl in CC(=O)C1CC(Cl)CO1 83.6, Br-H in Br 87.2; formed C-Br in CC(=O)C1CC(Br)CO1 69.5, Cl-H in Cl 103.0; ΔH 170.8 - 172.5 = -1.7 kcal/mol